**Geometry, computed (isolated molecules, Å, at the energy minimum)**

CN(C)[C@H](CO)c1c(C(=O)Nc2nnns2)ccc2ccccc12, C16H17N5O2S

Rotational constants (GHz): 0.438, 0.139, 0.124

41
C16H17N5O2S
C -2.1720 -1.2940 -1.0867
H -2.6025 3.3021 -0.1809
C 0.9180 -0.8402 0.9788
C 1.9743 0.1148 1.4360
C 0.0919 0.9949 -1.8622
H 0.3307 -4.1483 1.4933
C -0.1232 -0.5073 0.1327
N 5.2393 3.1127 0.2903
C -2.8032 -3.6273 -0.9915
H -2.0144 0.2942 1.5577
N -1.5992 1.4815 -0.1278
H -3.8641 -2.0987 -2.0875
C 0.2093 -3.1402 1.1200
C -0.8591 -2.8594 0.2347
H 2.4517 0.5731 -0.5316
H -0.8485 3.4714 0.0209
H 1.8768 -2.3444 2.1863
H -1.2127 1.8308 1.9390
H -2.9198 1.8049 1.4491
H -1.5453 3.0353 -1.5555
H -0.6505 0.4634 -2.4578
S 4.2078 2.0911 2.2794
N 2.7072 0.7150 0.4452
H 1.7109 0.5971 -2.8948
N 4.3260 2.2562 -0.2321
C 1.0663 -2.1505 1.4983
N 5.3073 3.1491 1.5642
C -3.0178 -2.3119 -1.4497
C 3.6856 1.6281 0.7260
H 0.4680 1.5404 0.1590
H -1.5747 -4.8896 0.2148
C -1.0508 -1.5351 -0.2465
H 0.1355 2.0338 -2.1850
H -3.4756 -4.4200 -1.2871
H -2.3780 -0.2859 -1.4065
C -0.2670 0.9204 -0.3753
O 2.2315 0.3020 2.6126
C -1.6404 2.8945 -0.4822
O 1.3771 0.3916 -2.0199
C -1.9489 1.3436 1.2822
C -1.7475 -3.8893 -0.1596

CN(c1c[nH]cn1)c1cccc2c([N+](=O)[O-])cc3c(c12)OCC3, C16H14N4O3

Rotational constants (GHz): 0.463, 0.206, 0.169

37
C16H14N4O3
C -2.2364 -2.1478 -1.1350
C -0.8970 3.0436 0.8302
C -1.2658 1.8103 0.2301
H -3.8156 0.3307 -1.5205
C -2.0515 -0.6953 -0.7905
H 3.4466 -0.8593 -2.8132
O -4.5664 2.5027 -0.8677
H -1.5322 3.9036 0.7069
H -0.2189 -2.7248 -1.7336
C 2.4413 -0.1029 -1.0890
H -2.9933 -2.6040 -0.4951
H -2.5208 -2.3141 -2.1718
H 2.0686 2.1459 2.2123
N -3.3678 2.7457 -0.8019
C 0.8176 0.8310 1.1383
H 0.7948 -1.8479 2.2680
H 1.3646 -0.5165 3.3041
O -2.8792 3.8507 -1.0017
C 3.4815 -2.0482 -1.0774
N 2.9968 -1.9183 0.1397
C -2.4721 1.6266 -0.5062
N 1.7539 -0.2229 1.2928
H 2.0794 0.8335 -1.4686
C -0.4162 0.6733 0.4270
H 2.5237 -1.6524 2.5877
C -2.8761 0.4063 -0.9940
H -0.8172 -3.6516 -0.3383
C 0.2585 3.1471 1.5560
C 1.5927 -1.1178 2.4264
C -0.8702 -0.5614 -0.0980
H 4.0562 -2.8856 -1.4323
O -0.2183 -1.7339 0.0639
C 1.1287 2.0492 1.6874
C 2.3520 -0.7091 0.1430
N 3.1730 -0.9918 -1.8582
H 0.5185 4.0918 2.0118
C -0.8333 -2.6865 -0.8333

c1ccc(NC[C@H]2CC[C@@H]3CCCCSC[C@@H]32)cc1, C17H25NS

Rotational constants (GHz): 0.536, 0.227, 0.178

44
C17H25NS
H -3.3102 -1.1705 0.1373
C -0.7790 0.2968 -0.3404
H -1.2647 -1.8714 -2.0181
C 0.7554 -1.9346 3.0877
C 0.4724 2.6774 -3.3568
C -2.3544 -1.6044 -0.1724
H 1.7369 0.9165 -3.1067
H -1.8750 0.5402 -3.6862
H 1.9604 -3.6549 3.4761
H -0.3098 1.0977 2.4304
H -0.9422 2.5871 -1.7742
H 1.8910 1.2556 3.0152
H -0.1450 -2.5188 2.9649
H 0.5177 2.5116 -4.4374
C 3.0946 -0.4732 3.4151
H -0.3571 -1.6037 0.5988
N -0.4711 0.1440 2.7125
C 3.1303 -1.8589 3.5462
H 1.2187 -0.1265 0.3078
H 4.0571 -2.3658 3.7706
H -0.9775 1.2334 0.1879
C -0.8884 2.2643 -2.8153
C -2.1007 -1.2757 -1.6375
H -2.3929 -2.6723 0.0408
C -1.5505 -0.4929 1.9774
H -2.9597 -1.4578 -2.2834
C 1.6421 1.9301 -2.7183
C 0.7337 0.2426 -0.5970
H 0.9866 -0.4632 -1.3915
C -1.1607 0.7550 -2.8887
H -0.2526 0.2106 -3.1558
C -1.7060 0.1980 -1.5854
C -1.1987 -0.9064 0.5523
C 1.9535 -2.5779 3.3801
H 0.6066 3.7484 -3.1955
C 1.9059 0.1778 3.1237
H -1.6671 2.8127 -3.3470
C 0.7152 -0.5422 2.9601
H 2.5770 2.4398 -2.9493
H 3.9996 0.1065 3.5315
H -1.9046 -1.3571 2.5430
H -2.3800 0.2165 1.9484
S 1.6078 1.8047 -0.9105
H -2.6147 0.7609 -1.3404

COCNC(=O)NCN(C)C, C6H15N3O2

Rotational constants (GHz): 1.627, 0.643, 0.565

26
C6H15N3O2
H -0.7561 -0.4065 3.4238
H 1.3897 2.3931 -2.8891
N -0.2407 -0.8858 1.4623
H -1.6440 2.5859 -1.0839
C -1.0956 -1.0610 2.6239
C -0.7225 -1.7143 0.3679
O 0.3188 2.8948 -1.1841
H -2.1215 -0.7963 2.3720
C 1.5169 2.4691 -1.8072
N -0.0153 -1.4460 -0.8602
C -0.2097 -0.3003 -1.6132
H 2.2725 3.2131 -1.5739
H 0.2074 -2.2363 -1.4398
H 1.8409 1.4967 -1.4302
H -0.6151 0.6869 0.1105
H -1.7933 -1.5163 0.2656
C -0.7776 2.0686 -1.4863
C 1.1427 -1.1912 1.7913
H -1.0836 -2.0955 2.9971
N -0.6940 0.7605 -0.8971
H 1.4850 -0.5114 2.5686
H -0.5916 -2.7838 0.5862
O 0.0455 -0.2710 -2.8044
H -0.8803 1.9305 -2.5631
H 1.2572 -2.2238 2.1534
H 1.7644 -1.0596 0.9100

CP(C)c1cccc(CC=O)c1, C10H13OP

Rotational constants (GHz): 1.106, 0.533, 0.409

25
C10H13OP
C -1.4782 2.8215 0.8898
C -0.0522 0.0907 0.3222
C -1.2417 0.3698 0.9919
H 2.9103 0.0864 -2.7278
C 2.8602 -1.3006 -0.0369
H 0.7777 0.7797 0.4323
O -0.6987 3.7416 0.8655
C -2.2050 -1.6355 0.0517
H 1.9204 0.9889 -1.5670
H 2.7958 -0.3454 0.4849
C -1.0095 -1.9057 -0.6058
H 3.8562 -1.3977 -0.4686
C -2.3203 -0.5017 0.8463
H -0.4928 1.7793 2.4525
H -3.0443 -2.3086 -0.0525
C -1.3588 1.6314 1.8098
H -2.3374 2.7914 0.1953
H 2.7212 -2.1083 0.6796
H -0.9166 -2.7894 -1.2231
H -2.2573 1.5876 2.4286
C 1.9339 0.1361 -2.2461
H 1.1817 0.2856 -3.0189
P 1.6222 -1.4588 -1.3866
C 0.0825 -1.0449 -0.4788
H -3.2491 -0.2934 1.3615

CC(=O)Nc1ccccc1CNc1ccoc1C, C14H16N2O2

Rotational constants (GHz): 0.595, 0.291, 0.233

34
C14H16N2O2
H 1.6794 -0.4686 -0.7692
H -2.6466 0.0960 -3.3232
H -2.0027 1.1942 0.6410
H 2.5625 -0.8214 -3.3296
H -2.1123 -2.6600 3.3619
C 1.5793 -0.6474 -2.9342
C 0.5121 0.3853 1.6989
H 0.6318 3.1607 -0.2369
H 2.6960 3.5242 1.0796
C 2.4525 1.7163 2.2166
H -0.7693 -3.7198 2.9566
N -0.2905 -0.7595 1.8366
C -1.8301 -0.2636 -3.9477
H -2.1143 -1.2340 -4.3551
C 1.1074 -0.4677 -1.6802
H -1.7125 0.4301 -4.7790
C -0.3098 -0.2738 -1.8239
C 2.0877 2.6490 1.2553
H -1.6492 -2.8744 1.6638
C -1.2733 -2.7974 2.6819
C -0.5806 -0.3472 -3.1557
O 0.3590 -1.5407 3.8850
C 1.6762 0.5845 2.4417
N -1.2389 -0.1126 -0.7680
O 0.5723 -0.5897 -3.8465
C 0.1243 1.3291 0.7316
H -1.2516 2.0216 -0.7309
C -0.3094 -1.6498 2.8744
C -1.1545 1.1727 -0.0477
H -0.8484 -0.9693 1.0176
H -2.1785 -0.2319 -1.1211
C 0.9267 2.4439 0.5187
H 1.9537 -0.1394 3.1890
H 3.3518 1.8604 2.7985